# Bond lengths and angles, calculated (isolated molecules, atoms numbered as in the SMILES, hydrogens last)

## CN(c1nnon1)[C@H]1CNC[C@@H](NN)C1

bond	length (Å)
C1-N2	1.455
N2-C3	1.355
C3:N4	1.388
N4:N5	1.257
N5:O6	1.370
O6:N7	1.376
N2-C8	1.467
C8-C9	1.532
C9-N10	1.454
N10-C11	1.457
C11-C12	1.526
C12-N13	1.456
N13-N14	1.429
C12-C15	1.522
N7:C3	1.310
C15-C8	1.523

angle	value (degrees)
C1-N2-C3	114.8
C1-N2-C8	119.3
C3-N2-C8	118.1
N2-C3-N4	123.1
N2-C3-N7	125.3
N4-C3-N7	111.6
C3-N4-N5	107.0
N4-N5-O6	109.0
N5-O6-N7	109.1
O6-N7-C3	103.4
N2-C8-C9	112.4
N2-C8-C15	111.4
C9-C8-C15	110.5
C8-C9-N10	113.3

## CN(c1nnon1)S(=O)(=O)[C@H]1CC[C@H](O)C[C@@H](S(N)(=O)=O)C1

bond	length (Å)
C1-N2	1.467
N2-C3	1.372
C3:N4	1.382
N4:N5	1.256
N5:O6	1.377
O6:N7	1.367
N2-S8	1.679
S8=O9	1.427
S8=O10	1.424
S8-C11	1.782
C11-C12	1.534
C12-C13	1.529
C13-C14	1.528
C14-O15	1.427
C14-C16	1.529
C16-C17	1.528
C17-S18	1.786
S18-N19	1.650
S18=O20	1.430
S18=O21	1.429
C17-C22	1.526
N7:C3	1.302
C22-C11	1.526

angle	value (degrees)
C1-N2-C3	116.6
C1-N2-S8	120.2
C3-N2-S8	119.3
N2-C3-N4	123.6
N2-C3-N7	124.3
N4-C3-N7	112.1
C3-N4-N5	106.8
N4-N5-O6	108.7
N5-O6-N7	109.0
O6-N7-C3	103.4
N2-S8-O9	105.1
N2-S8-O10	108.3
N2-S8-C11	103.1
O9-S8-O10	121.0

## CN(c1nnon1)S(=O)(=O)[C@H]1CC[C@@H](O)C[C@H](S(N)(=O)=O)C1

bond	length (Å)
C1-N2	1.467
N2-C3	1.371
C3:N4	1.382
N4:N5	1.256
N5:O6	1.375
O6:N7	1.367
N2-S8	1.680
S8=O9	1.424
S8=O10	1.426
S8-C11	1.782
C11-C12	1.536
C12-C13	1.528
C13-C14	1.519
C14-O15	1.425
C14-C16	1.531
C16-C17	1.527
C17-S18	1.780
S18-N19	1.652
S18=O20	1.430
S18=O21	1.429
C17-C22	1.530
N7:C3	1.303
C22-C11	1.529

angle	value (degrees)
C1-N2-C3	116.6
C1-N2-S8	120.0
C3-N2-S8	119.1
N2-C3-N4	123.4
N2-C3-N7	124.5
N4-C3-N7	112.1
C3-N4-N5	106.8
N4-N5-O6	108.6
N5-O6-N7	109.1
O6-N7-C3	103.4
N2-S8-O9	108.6
N2-S8-O10	104.8
N2-S8-C11	103.2
O9-S8-O10	121.1

## CN(c1nnsn1)[C@H]([C@@H](O)c1nncnc1O)C(F)(F)F

bond	length (Å)
C1-N2	1.459
N2-C3	1.355
C3:N4	1.383
N4:N5	1.294
N5:S6	1.645
S6:N7	1.618
N2-C8	1.443
C8-C9	1.548
C9-O10	1.400
C9-C11	1.508
C11:N12	1.312
N12:N13	1.344
N13:C14	1.319
C14:N15	1.346
N15:C16	1.305
C16-O17	1.332
C8-C18	1.524
C18-F19	1.332
C18-F20	1.339
C18-F21	1.335
N7:C3	1.325
C16:C11	1.412

angle	value (degrees)
C1-N2-C3	117.9
C1-N2-C8	122.9
C3-N2-C8	119.1
N2-C3-N4	120.3
N2-C3-N7	122.8
N4-C3-N7	116.8
C3-N4-N5	111.1
N4-N5-S6	109.4
N5-S6-N7	97.1
S6-N7-C3	105.6
N2-C8-C9	112.5
N2-C8-C18	112.6
C9-C8-C18	111.9
C8-C9-O10	111.7

## CN(c1nnsn1)[C@]1(F)COC[C@H](F)C1

bond	length (Å)
C1-N2	1.467
N2-C3	1.379
C3:N4	1.382
N4:N5	1.291
N5:S6	1.647
S6:N7	1.615
N2-C8	1.445
C8-F9	1.399
C8-C10	1.532
C10-O11	1.409
O11-C12	1.411
C12-C13	1.512
C13-F14	1.390
C13-C15	1.514
N7:C3	1.321
C15-C8	1.522

angle	value (degrees)
C1-N2-C3	115.1
C1-N2-C8	118.8
C3-N2-C8	118.5
N2-C3-N4	118.8
N2-C3-N7	124.8
N4-C3-N7	116.3
C3-N4-N5	111.3
N4-N5-S6	109.4
N5-S6-N7	96.7
S6-N7-C3	106.2
N2-C8-F9	109.1
N2-C8-C10	112.2
N2-C8-C15	111.8
F9-C8-C10	107.9

## CN(c1nnsn1)[C@]1(F)COC[C@@H](F)C1

bond	length (Å)
C1-N2	1.467
N2-C3	1.379
C3:N4	1.384
N4:N5	1.288
N5:S6	1.652
S6:N7	1.618
N2-C8	1.435
C8-F9	1.401
C8-C10	1.532
C10-O11	1.411
O11-C12	1.413
C12-C13	1.516
C13-F14	1.388
C13-C15	1.515
N7:C3	1.319
C15-C8	1.523

angle	value (degrees)
C1-N2-C3	115.5
C1-N2-C8	117.9
C3-N2-C8	119.8
N2-C3-N4	118.3
N2-C3-N7	125.3
N4-C3-N7	116.4
C3-N4-N5	111.4
N4-N5-S6	109.4
N5-S6-N7	96.6
S6-N7-C3	106.3
N2-C8-F9	109.8
N2-C8-C10	113.9
N2-C8-C15	111.7
F9-C8-C10	107.0